Geometry and vibrations, computed (isolated molecules, Å, at the energy minimum):

**N[C@H]1[C@H](CNc2nc(COB(O)O)cs2)CC[C@H]1F, C10H17BFN3O3S**

36
C10H17BFN3O3S
H -4.26 -1.86 1.91
O -1.66 -2.40 2.89
C 1.37 1.91 -0.97
C 0.27 0.95 -1.42
H -4.88 -2.89 0.61
O -1.92 -4.70 3.17
B -2.29 -3.55 2.54
H 0.90 2.75 -0.45
N -0.50 0.50 -0.28
H -2.47 -5.43 2.90
H 1.78 1.90 1.82
H -1.77 -1.69 2.23
O -3.29 -3.66 1.59
H 2.26 1.66 -2.92
H 2.46 0.43 1.85
S -2.23 -0.67 -2.00
N -2.14 -0.96 0.55
C -1.54 -0.35 -0.43
H 0.00 0.45 0.60
C 3.64 2.66 -1.56
H 3.96 3.69 -1.63
H 2.72 0.32 -0.44
H -4.14 -2.22 -1.82
F 3.23 3.37 0.67
H 0.73 0.11 -1.95
C 2.22 2.42 -2.13
N 1.85 1.03 1.31
C 2.39 1.28 -0.01
H 4.49 1.86 0.31
H 1.80 3.32 -2.58
H 4.38 2.05 -2.07
H -0.39 1.46 -2.12
C -3.97 -2.52 1.09
C -3.18 -1.74 0.09
C 3.56 2.25 -0.10
C -3.39 -1.70 -1.25

Harmonic vibrations (cm^-1): 17, 25, 30, 54, 59, 70, 101, 108, 151, 164, 199, 203, 249, 253, 283, 288, 315, 337, 360, 373, 407, 452, 488, 522, 543, 546, 559, 610, 627, 670, 684, 697, 710, 731, 748, 776, 786, 792, 816, 824, 860, 898, 911, 955, 966, 989, 1005, 1016, 1023, 1055, 1086, 1099, 1121, 1127, 1154, 1168, 1175, 1188, 1202, 1221, 1259, 1275, 1288, 1294, 1311, 1318, 1336, 1337, 1356, 1356, 1368, 1382, 1391, 1404, 1434, 1435, 1476, 1480, 1491, 1510, 1511, 1523, 1589, 1612, 1662, 2964, 3025, 3033, 3040, 3048, 3054, 3073, 3096, 3110, 3113, 3131, 3263, 3453, 3500, 3564, 3586, 3894
Zero-point energy: 183.3 kcal/mol
Entropy at 298.15 K (vibrations below 60 cm^-1 counted as 60): 593.1 J/(mol K)
Rotational constants (GHz): 0.592, 0.148, 0.123

**N[C@H]1[C@H](CNc2nc(COB(O)O)cs2)CC[C@@H]1F, C10H17BFN3O3S**

36
C10H17BFN3O3S
B -2.24 -0.32 4.04
C 0.30 -1.72 0.70
C 1.04 1.33 -1.25
C -1.14 -2.61 2.13
H 0.10 1.00 0.66
O -2.39 0.38 5.21
H 0.51 3.39 -0.74
C -0.34 -3.69 1.97
H -1.77 -0.13 2.16
H -0.42 -4.66 2.43
H -2.49 -0.23 5.94
H -0.77 0.33 -0.71
C 0.23 0.49 -0.29
C 1.32 1.85 -3.63
N 0.90 -0.78 -0.07
S 0.94 -3.33 0.86
H 2.21 1.80 -4.26
H -3.19 -2.17 2.39
C 1.21 3.12 -2.81
N 2.33 -0.28 -2.61
O -2.17 0.39 2.88
H -2.59 -3.52 3.37
H 2.22 3.44 -2.52
H 0.76 3.93 -3.38
O -2.18 -1.70 4.13
C 1.23 0.68 -2.63
C -2.35 -2.53 2.99
C 0.43 2.69 -1.57
H -0.63 2.57 -1.82
F 0.22 1.78 -4.50
H 1.53 -1.08 -0.81
H 3.21 0.19 -2.45
H 0.32 0.13 -2.89
H 2.41 -0.75 -3.51
N -0.78 -1.49 1.40
H 2.04 1.49 -0.82

Harmonic vibrations (cm^-1): 20, 23, 41, 50, 54, 71, 102, 136, 162, 172, 216, 232, 239, 270, 279, 306, 313, 331, 344, 415, 438, 452, 470, 525, 526, 543, 550, 566, 608, 620, 660, 670, 683, 712, 760, 790, 806, 829, 844, 858, 871, 880, 924, 952, 1000, 1004, 1014, 1020, 1029, 1067, 1080, 1091, 1108, 1121, 1142, 1151, 1164, 1171, 1209, 1210, 1239, 1266, 1280, 1294, 1298, 1308, 1320, 1349, 1354, 1357, 1371, 1387, 1396, 1414, 1430, 1437, 1474, 1481, 1506, 1508, 1524, 1548, 1586, 1602, 1656, 2997, 3008, 3035, 3045, 3050, 3053, 3074, 3079, 3112, 3116, 3126, 3262, 3490, 3503, 3547, 3580, 3895
Zero-point energy: 183.3 kcal/mol
Entropy at 298.15 K (vibrations below 60 cm^-1 counted as 60): 588.6 J/(mol K)
Rotational constants (GHz): 0.539, 0.156, 0.128

**N[C@H]1[C@@H](CNc2nc(COB(O)O)cs2)CC[C@@H]1F, C10H17BFN3O3S**

36
C10H17BFN3O3S
H -3.69 -2.52 -2.75
O 1.04 -0.58 3.03
H 3.79 -0.42 2.55
O 1.00 0.49 5.10
N -2.62 0.58 -0.45
C 3.16 1.14 1.25
H -1.94 -2.26 -0.39
O 2.77 1.00 3.65
C 3.65 0.67 2.59
N 2.08 0.48 0.68
H -1.89 1.14 -2.39
H 0.71 -1.47 -0.92
H -3.37 1.26 -0.46
H -1.50 -2.99 -1.93
H -4.32 0.11 -2.38
C 1.77 1.02 -0.47
H 4.60 1.13 2.81
C -1.94 -2.11 -1.47
H 0.76 0.84 -2.20
H -4.10 -1.92 -1.14
H 1.34 -0.46 2.12
C -2.21 0.27 -1.81
H -1.86 1.01 0.06
C -3.38 -1.84 -1.96
H -0.78 -0.92 -2.83
C -1.15 -0.84 -1.81
H 4.53 2.78 0.75
C 0.02 -0.62 -0.88
B 1.61 0.29 3.89
C 3.69 2.14 0.52
F -3.10 -0.45 -3.87
H -0.33 -0.54 0.15
C -3.37 -0.42 -2.50
S 2.80 2.33 -0.96
H 1.52 1.07 5.65
N 0.71 0.62 -1.22

Harmonic vibrations (cm^-1): 15, 22, 43, 48, 60, 77, 94, 123, 134, 162, 188, 224, 240, 263, 270, 283, 310, 314, 325, 395, 414, 449, 452, 502, 523, 543, 559, 569, 614, 627, 650, 682, 717, 758, 761, 774, 786, 806, 818, 839, 864, 889, 914, 955, 979, 998, 1004, 1019, 1025, 1042, 1050, 1085, 1113, 1121, 1138, 1162, 1168, 1197, 1200, 1208, 1234, 1258, 1273, 1288, 1293, 1324, 1332, 1347, 1349, 1355, 1376, 1384, 1395, 1407, 1427, 1437, 1474, 1476, 1505, 1509, 1518, 1535, 1582, 1596, 1667, 3014, 3019, 3032, 3038, 3068, 3078, 3089, 3093, 3113, 3114, 3136, 3261, 3504, 3585, 3586, 3610, 3893
Zero-point energy: 183.2 kcal/mol
Entropy at 298.15 K (vibrations below 60 cm^-1 counted as 60): 595.0 J/(mol K)
Rotational constants (GHz): 0.523, 0.165, 0.135

**N[C@H]1[C@H]2CN[C@H]2OC[C@H]1F, C6H11FN2O**

21
C6H11FN2O
C -1.00 -0.62 -0.36
H 2.85 0.71 0.65
H 1.39 0.60 -1.27
H -0.86 -0.36 -2.37
C -0.86 1.28 1.26
C 1.64 -0.33 -0.77
C 1.04 -0.13 1.22
H -1.32 0.68 2.05
N 2.32 -0.15 0.54
N -1.37 -0.96 -1.73
H -1.11 -1.91 -1.94
C -1.39 0.81 -0.08
F -0.88 1.64 -1.07
C 0.44 -0.91 0.02
H -1.11 2.32 1.42
O 0.55 1.20 1.30
H 2.15 -1.01 -1.45
H 0.59 -1.97 0.17
H -1.64 -1.22 0.30
H 1.03 -0.58 2.21
H -2.48 0.91 -0.12

Harmonic vibrations (cm^-1): 115, 138, 219, 241, 257, 285, 360, 389, 417, 457, 542, 655, 717, 738, 798, 858, 877, 913, 919, 967, 988, 995, 1054, 1077, 1095, 1104, 1127, 1153, 1173, 1201, 1230, 1258, 1264, 1290, 1330, 1344, 1355, 1366, 1381, 1392, 1396, 1413, 1445, 1493, 1523, 1655, 2991, 3020, 3039, 3060, 3079, 3083, 3120, 3122, 3503, 3532, 3590
Zero-point energy: 113.1 kcal/mol
Entropy at 298.15 K (vibrations below 60 cm^-1 counted as 60): 377.1 J/(mol K)
Rotational constants (GHz): 1.924, 1.405, 1.061

**N[C@H]1[C@H]2CN[C@@H]2OC[C@H]1F, C6H11FN2O**

21
C6H11FN2O
F 0.86 0.33 2.78
O 0.05 1.95 -0.38
C 0.51 -0.85 0.72
H -1.06 -2.15 0.84
N -0.47 0.48 -2.35
H 0.39 -1.50 -2.72
C -0.46 0.75 -0.92
C 0.46 -0.42 -0.72
H -0.90 1.57 1.43
H 1.29 -1.60 0.91
C 0.94 0.46 1.39
H 0.56 2.58 1.48
H -1.15 -1.51 -1.79
C 0.11 1.70 1.02
H 1.45 -0.09 -1.03
N -0.80 -1.25 1.23
C -0.22 -0.96 -2.00
H -1.35 0.67 -2.81
H -1.45 0.56 -0.47
H 1.99 0.64 1.15
H -0.75 -1.37 2.23

Harmonic vibrations (cm^-1): 125, 192, 223, 247, 262, 311, 328, 392, 399, 487, 529, 611, 635, 719, 808, 827, 902, 938, 945, 990, 1022, 1032, 1050, 1082, 1095, 1113, 1150, 1160, 1175, 1190, 1227, 1254, 1274, 1288, 1318, 1341, 1362, 1381, 1387, 1412, 1418, 1451, 1460, 1506, 1522, 1654, 2992, 2993, 3034, 3035, 3066, 3078, 3128, 3136, 3508, 3522, 3593
Zero-point energy: 113.3 kcal/mol
Entropy at 298.15 K (vibrations below 60 cm^-1 counted as 60): 374.5 J/(mol K)
Rotational constants (GHz): 2.373, 1.145, 0.884

**N[C@H]1[C@H]2CN[C@@H]2OC[C@@H]1F, C6H11FN2O**

21
C6H11FN2O
H 0.59 0.17 -3.05
C 0.06 1.23 -0.28
F 1.90 -1.13 1.46
H 0.09 -1.40 2.27
C 0.02 0.44 -2.17
C 0.39 0.67 1.86
H -1.01 1.28 -0.05
H -0.26 2.54 -1.88
H 0.42 -2.19 -0.15
H -1.89 -1.38 -0.71
C -0.03 -1.23 0.11
H -1.05 0.32 -2.36
N -1.48 -1.26 0.21
H -1.78 -2.05 0.76
H 1.01 0.86 2.73
N 0.36 1.79 -1.60
C 0.45 -0.13 -0.80
H 1.54 -0.14 -0.81
C 0.55 -0.81 1.48
H -0.66 0.82 2.12
O 0.79 1.61 0.86

Harmonic vibrations (cm^-1): 119, 176, 214, 231, 234, 288, 362, 397, 455, 484, 518, 600, 660, 770, 783, 844, 886, 914, 945, 971, 996, 1030, 1050, 1069, 1097, 1112, 1139, 1162, 1178, 1195, 1202, 1260, 1280, 1300, 1325, 1342, 1358, 1375, 1391, 1402, 1423, 1450, 1456, 1487, 1522, 1658, 2969, 3012, 3013, 3023, 3046, 3094, 3126, 3131, 3502, 3524, 3586
Zero-point energy: 113.1 kcal/mol
Entropy at 298.15 K (vibrations below 60 cm^-1 counted as 60): 376.2 J/(mol K)
Rotational constants (GHz): 1.943, 1.259, 1.015